Bonds broken and formed (computed, gas phase, 298.15 K, bond dissociation enthalpies in kJ/mol, machine-learned potential, ±2 kJ/mol)

Nc1ccc(C2CCOC2=O)cc1 + water (O) -> Nc1ccc(C2C(=O)OCC2O)cc1 + hydrogen ([H][H])
Broken: C-H in Nc1ccc(C2CCOC2=O)cc1 415, O-H in water (O) 496
Formed: C-O in Nc1ccc(C2C(=O)OCC2O)cc1 403, H-H in hydrogen ([H][H]) 435
ΔH = 911 - 838 = 73 kJ/mol